**Computed geometry and vibrations (isolated molecules, Å, at the energy minimum)**

CN[C@@H]1C[C@@H](C#N)C[C@]2(CO)CCCC[C@H]12, C13H22N2O

38
C13H22N2O
C 0.845 1.750 3.323
N -0.136 1.295 2.348
C 0.452 0.667 1.170
C 1.131 1.665 0.227
C 1.782 0.977 -0.981
C 3.041 0.332 -0.585
N 4.040 -0.157 -0.267
C 0.808 0.008 -1.676
C 0.039 -0.946 -0.748
C 1.000 -2.022 -0.233
O 0.293 -2.897 0.638
C -1.042 -1.678 -1.566
C -2.232 -0.816 -1.964
C -2.846 -0.166 -0.734
C -1.802 0.669 -0.006
C -0.598 -0.172 0.429
H 1.379 0.886 3.717
H 1.587 2.456 2.933
H 0.327 2.228 4.153
H -0.720 2.072 2.067
H 1.218 -0.014 1.554
H 0.384 2.368 -0.148
H 1.881 2.246 0.763
H 2.070 1.741 -1.706
H 1.343 -0.570 -2.433
H 0.089 0.629 -2.211
H 1.852 -1.589 0.290
H 1.389 -2.573 -1.097
H 0.924 -3.504 1.026
H -1.405 -2.511 -0.962
H -0.569 -2.112 -2.452
H -1.930 -0.037 -2.671
H -2.967 -1.434 -2.482
H -3.220 -0.944 -0.062
H -3.699 0.456 -1.012
H -1.494 1.486 -0.665
H -2.248 1.125 0.880
H -0.965 -0.914 1.142

Harmonic vibrations (cm^-1): 60, 76, 94, 122, 127, 143, 166, 190, 207, 221, 241, 275, 289, 310, 328, 342, 346, 409, 414, 452, 454, 480, 501, 575, 601, 624, 691, 741, 759, 794, 830, 857, 874, 884, 912, 935, 951, 975, 998, 1017, 1020, 1031, 1057, 1085, 1093, 1106, 1109, 1137, 1144, 1158, 1168, 1186, 1192, 1206, 1219, 1234, 1253, 1276, 1288, 1297, 1315, 1335, 1338, 1342, 1353, 1369, 1375, 1379, 1390, 1395, 1398, 1402, 1411, 1461, 1461, 1482, 1490, 1494, 1496, 1498, 1503, 1504, 1513, 1527, 1531, 2283, 2983, 2997, 3016, 3019, 3024, 3026, 3031, 3039, 3045, 3055, 3063, 3071, 3076, 3077, 3080, 3087, 3092, 3098, 3100, 3123, 3524, 3862
Zero-point energy: 214.5 kcal/mol
Entropy at 298.15 K (vibrations below 60 cm^-1 counted as 60): 517.7 J/(mol K)
Rotational constants (GHz): 0.632, 0.487, 0.384

CN[C@@H]1C[C@@H](C(=O)[C@@H]2CC[C@@H]3OCS[C@@H]3C2)CCCC[C@@H]1[N+](=O)[O-], C17H28N2O4S

52
C17H28N2O4S
C -3.502 2.133 0.760
N -3.303 0.896 0.023
C -2.320 -0.012 0.600
C -0.901 0.561 0.640
C 0.143 -0.244 1.440
C 1.369 0.655 1.574
O 1.583 1.273 2.596
C 2.310 0.835 0.387
C 2.005 2.166 -0.314
C 3.005 2.424 -1.432
C 3.079 1.279 -2.421
O 1.841 1.182 -3.113
C 1.817 0.015 -3.903
S 2.955 -1.222 -3.141
C 3.273 -0.085 -1.766
C 2.292 -0.313 -0.619
C -0.364 -0.709 2.813
C -0.757 -2.185 2.877
C -1.964 -2.663 2.067
C -1.804 -2.583 0.542
C -2.476 -1.372 -0.096
N -2.006 -1.229 -1.524
O -0.811 -1.366 -1.756
O -2.843 -0.934 -2.365
H -3.782 1.893 1.786
H -2.633 2.798 0.793
H -4.328 2.679 0.310
H -3.090 1.090 -0.947
H -2.651 -0.189 1.624
H -0.975 1.547 1.105
H -0.556 0.717 -0.384
H 0.440 -1.110 0.850
H 3.306 0.922 0.834
H 1.000 2.142 -0.735
H 2.040 2.974 0.417
H 4.003 2.561 -1.008
H 2.753 3.339 -1.970
H 3.891 1.451 -3.137
H 2.175 0.215 -4.914
H 0.797 -0.359 -3.920
H 4.308 -0.213 -1.449
H 1.296 -0.416 -1.048
H 2.530 -1.263 -0.137
H -1.190 -0.076 3.147
H 0.431 -0.544 3.540
H 0.109 -2.781 2.573
H -0.942 -2.435 3.924
H -2.131 -3.707 2.332
H -2.867 -2.135 2.386
H -0.752 -2.607 0.271
H -2.256 -3.463 0.083
H -3.546 -1.533 -0.194

Harmonic vibrations (cm^-1): 17, 22, 36, 45, 65, 72, 83, 94, 121, 130, 133, 165, 177, 200, 217, 225, 240, 245, 257, 278, 287, 308, 325, 340, 366, 388, 390, 406, 414, 459, 468, 509, 513, 532, 577, 585, 638, 688, 698, 723, 736, 740, 748, 772, 784, 820, 826, 843, 866, 870, 898, 912, 916, 936, 953, 963, 971, 980, 990, 1002, 1005, 1048, 1060, 1070, 1091, 1099, 1106, 1126, 1128, 1130, 1139, 1143, 1155, 1160, 1176, 1184, 1190, 1207, 1212, 1229, 1239, 1244, 1245, 1284, 1286, 1295, 1302, 1310, 1320, 1323, 1337, 1346, 1352, 1355, 1358, 1370, 1373, 1381, 1385, 1387, 1395, 1397, 1397, 1403, 1411, 1412, 1419, 1461, 1480, 1488, 1489, 1491, 1501, 1502, 1503, 1508, 1516, 1519, 1521, 1536, 1597, 1750, 2996, 3006, 3014, 3022, 3031, 3037, 3039, 3040, 3043, 3047, 3054, 3057, 3066, 3069, 3075, 3078, 3080, 3085, 3091, 3094, 3097, 3109, 3113, 3116, 3123, 3128, 3134, 3524
Zero-point energy: 283.3 kcal/mol
Entropy at 298.15 K (vibrations below 60 cm^-1 counted as 60): 669.1 J/(mol K)
Rotational constants (GHz): 0.298, 0.168, 0.147